## Electron affinities of radicals (calculated, isolated molecules, 298.15 K, from a machine-learned potential, ±0.03 eV)

radical: anion, electron affinity (eV)
CN(C)c1cccc(NC(=O)[CH]C2CC2)c1: CN(C)c1cccc(NC(=O)[CH-]C2CC2)c1, 1.699
NN[C](S)C(=O)O: NN[C-](S)C(=O)O, 1.718
CN(C)c1cccc([N]C(=O)CC2CC2)c1: CN(C)c1cccc([N-]C(=O)CC2CC2)c1, 2.623
NNC([S])C(=O)O: NNC([S-])C(=O)O, 2.939
CP(C)C([N]c1cc(CNc2nnns2)ccn1)c1ccns1: CP(C)C([N-]c1cc(CNc2nnns2)ccn1)c1ccns1, 3.044
CP(C)C(Nc1cc(C[N]c2nnns2)ccn1)c1ccns1: CP(C)C(Nc1cc(C[N-]c2nnns2)ccn1)c1ccns1, 3.395